# Effects of one substituent, calculated (isolated molecules, 298.15 K, ±2 kJ/mol)

## Bond dissociation enthalpy

substituent,molecule,product,bond dissociation enthalpy (kJ/mol)
dimethylamino,CN(C)c1cccc(C(=O)OCC(F)(F)F)c1,CN(C)c1c[c]cc(C(=O)OCC(F)(F)F)c1 + [H],471
cyclopropyl,O=C(OCC(F)(F)F)c1cccc(C2CC2)c1,O=C(OCC(F)(F)F)c1c[c]cc(C2CC2)c1 + [H],472
methyl,Cc1cccc(C(=O)OCC(F)(F)F)c1,Cc1c[c]cc(C(=O)OCC(F)(F)F)c1 + [H],473
hydroxymethyl,O=C(OCC(F)(F)F)c1cccc(CO)c1,O=C(OCC(F)(F)F)c1c[c]cc(CO)c1 + [H],473
acetamido,CC(=O)Nc1cccc(C(=O)OCC(F)(F)F)c1,CC(=O)Nc1c[c]cc(C(=O)OCC(F)(F)F)c1 + [H],473
methylthio,CSc1cccc(C(=O)OCC(F)(F)F)c1,CSc1c[c]cc(C(=O)OCC(F)(F)F)c1 + [H],473
methoxy,COc1cccc(C(=O)OCC(F)(F)F)c1,COc1c[c]cc(C(=O)OCC(F)(F)F)c1 + [H],473
H,O=C(OCC(F)(F)F)c1ccccc1,O=C(OCC(F)(F)F)c1c[c]ccc1 + [H],474
hydroxy,O=C(OCC(F)(F)F)c1cccc(O)c1,O=C(OCC(F)(F)F)c1c[c]cc(O)c1 + [H],474
bromo,O=C(OCC(F)(F)F)c1cccc(Br)c1,O=C(OCC(F)(F)F)c1c[c]cc(Br)c1 + [H],474
carboxy,O=C(O)c1cccc(C(=O)OCC(F)(F)F)c1,O=C(O)c1c[c]cc(C(=O)OCC(F)(F)F)c1 + [H],475
methylsulfonyl,CS(=O)(=O)c1cccc(C(=O)OCC(F)(F)F)c1,CS(=O)(=O)c1c[c]cc(C(=O)OCC(F)(F)F)c1 + [H],476

substituent,molecule,product,bond dissociation enthalpy (kJ/mol)
vinyl,C=CC(C)(O)C#N,C=C[C](C)C#N + [OH],311
4-nitrophenyl,CC(O)(C#N)c1ccc([N+](=O)[O-])cc1,C[C](C#N)c1ccc([N+](=O)[O-])cc1 + [OH],314
4-fluorophenyl,CC(O)(C#N)c1ccc(F)cc1,C[C](C#N)c1ccc(F)cc1 + [OH],316
phenyl,CC(O)(C#N)c1ccccc1,C[C](C#N)c1ccccc1 + [OH],316
4-(trifluoromethyl)phenyl,CC(O)(C#N)c1ccc(C(F)(F)F)cc1,C[C](C#N)c1ccc(C(F)(F)F)cc1 + [OH],316
silyl,CC(O)([SiH3])C#N,C[C]([SiH3])C#N + [OH],332
ethyl,CCC(C)(O)C#N,CC[C](C)C#N + [OH],356
chloro,CC(O)(Cl)C#N,C[C](Cl)C#N + [OH],358
difluoromethyl,CC(O)(C#N)C(F)F,C[C](C#N)C(F)F + [OH],360
hydroxy,CC(O)(O)C#N,C[C](O)C#N + [OH],365
methylsulfonyl,CC(O)(C#N)S(C)(=O)=O,C[C](C#N)S(C)(=O)=O + [OH],365
carboxymethyl,CC(O)(C#N)CC(=O)O,C[C](C#N)CC(=O)O + [OH],368

## Deprotonation enthalpy

substituent,molecule,product,deprotonation enthalpy (kJ/mol)
nitro,O=[N+]([O-])C1CCCCC1,O=[N+]([O-])[C-]1CCCCC1,1497
formyl,O=CC1CCCCC1,O=C[C-]1CCCCC1,1522
acetyl,CC(=O)C1CCCCC1,CC(=O)[C-]1CCCCC1,1540
carboxy,O=C(O)C1CCCCC1,O=C(O)[C-]1CCCCC1,1543
methylsulfonyl,CS(=O)(=O)C1CCCCC1,CS(=O)(=O)[C-]1CCCCC1,1545
methoxycarbonyl,COC(=O)C1CCCCC1,COC(=O)[C-]1CCCCC1,1556
cyano,N#CC1CCCCC1,N#C[C-]1CCCCC1,1570
carbamoyl,NC(=O)C1CCCCC1,NC(=O)[C-]1CCCCC1,1571
methylsulfinyl,CS(=O)C1CCCCC1,CS(=O)[C-]1CCCCC1,1582